## Proton affinities of NCc1ccnc(Br)c1 (calculated, isolated molecules, 298.15 K, ±0.5 kcal/mol)

ion formed,atom,proton affinity (kcal/mol)
NCc1cc[nH+]c(Br)c1,N,223.1
[NH3+]Cc1ccnc(Br)c1,N,210.8